## Effects of one substituent (calculated, gas phase, 298.15 K, ±0.5 kcal/mol)

### Addition of water to the C≡N bond with O

substituent	molecule	product	reaction enthalpy (kcal/mol)
hydroxy	C#CCC(O)(C#N)CO	C#CCC(O)(CO)C(N)=O	-24.4
acetoxy	C#CCC(O)(C#N)COC(C)=O	C#CCC(O)(COC(C)=O)C(N)=O	-24.3
cyclobutyl	C#CCC(O)(C#N)CC1CCC1	C#CCC(O)(CC1CCC1)C(N)=O	-23.5
H	C#CCC(C)(O)C#N	C#CCC(C)(O)C(N)=O	-23.2
fluoromethyl	C#CCC(O)(C#N)CCF	C#CCC(O)(CCF)C(N)=O	-22.2

### Bond dissociation enthalpy

substituent	molecule	product	bond dissociation enthalpy (kcal/mol)
acetoxy	CC(=O)OCC(C#N)C#N	[CH2]OC(C)=O + N#C[CH]C#N	75.7
4-(trifluoromethyl)phenyl	N#CC(C#N)Cc1ccc(C(F)(F)F)cc1	N#C[CH]C#N + [CH2]c1ccc(C(F)(F)F)cc1	64.9
H	CC(C#N)C#N	[CH3] + N#C[CH]C#N	78.1
carboxymethyl	N#CC(C#N)CCC(=O)O	N#C[CH]C#N + [CH2]CC(=O)O	78.8
allyl	C=CCCC(C#N)C#N	[CH2]CC=C + N#C[CH]C#N	79.5

substituent	molecule	product	bond dissociation enthalpy (kcal/mol)
ethynyl	C#Cc1ccc(C#C)cc1	C#Cc1[c]cc(C#C)cc1 + [H]	114.2
dimethoxyphosphoryloxy	C#Cc1ccc(OP(=O)(OC)OC)cc1	C#Cc1[c]cc(OP(=O)(OC)OC)cc1 + [H]	114.0
methylperoxy	C#Cc1ccc(OOC)cc1	C#Cc1[c]cc(OOC)cc1 + [H]	113.9
methylthio	C#Cc1ccc(SC)cc1	C#Cc1[c]cc(SC)cc1 + [H]	113.7
methylsulfonyl	C#Cc1ccc(S(C)(=O)=O)cc1	C#Cc1[c]cc(S(C)(=O)=O)cc1 + [H]	114.5